Distorted molecules: calculated positions (Å), displacements from the relaxed shape (Å), forces (eV/Å, ±0.009) and work on the way back, half of force times distance (eV); atoms in the order of the SMILES, hydrogens last

# CN(C)/C=C/C=C/C=C\OC(F)(F)F

{"atoms": ["C", "N", "C", "C", "C", "C", "C", "C", "C", "O", "C", "F", "F", "F", "H", "H", "H", "H", "H", "H", "H", "H", "H", "H", "H", "H"],
 "positions": [[3.114, -2.426, -2.461], [1.669, -1.883, -2.19], [1.161, -1.291, -3.382], [1.413, -1.369, -0.965], [0.622, -0.565, -0.607], [0.249, -0.391, 0.838], [-0.695, 0.707, 1.065], [-0.933, 0.699, 2.687], [-1.808, 1.829, 2.906], [-2.577, 2.272, 2.099], [-3.55, 3.174, 2.649], [-4.53, 2.542, 3.552], [-2.873, 4.169, 3.453], [-4.208, 3.644, 1.677], [3.079, -2.886, -3.375], [3.792, -1.522, -2.738], [3.65, -2.922, -1.581], [1.286, -2.008, -4.175], [-0.018, -1.452, -3.141], [1.504, -0.272, -3.546], [2.078, -1.983, -0.231], [-0.156, -0.027, -1.347], [0.876, -0.853, 1.384], [-1.403, 1.004, 0.492], [-0.221, 0.444, 3.193], [-1.964, 1.955, 4.034]],
 "displacements": [[-0.029, -0.029, 0.052], [-0.101, 0.126, 0.07], [0.052, 0.07, -0.014], [-0.077, 0.176, 0.032], [0.087, 0.089, 0.04], [-0.033, -0.066, 0.107], [-0.039, 0.156, -0.086], [-0.059, -0.153, 0.141], [-0.019, 0.127, -0.112], [0.042, -0.106, -0.029], [-0.013, -0.008, -0.036], [-0.158, 0.021, 0.062], [0.111, 0.016, 0.035], [0.031, -0.092, -0.039], [-0.104, 0.156, 0.015], [-0.003, 0.011, -0.052], [0.125, 0.03, 0.078], [-0.073, -0.119, 0.111], [-0.048, -0.051, 0.089], [0.096, 0.038, -0.074], [-0.021, 0.012, -0.011], [-0.084, 0.141, 0.053], [-0.022, -0.032, -0.091], [-0.12, -0.049, 0.068], [0.035, 0.086, -0.091], [-0.021, 0.038, -0.029]],
 "forces": [[0.1, 4.059, 2.681], [3.979, -2.199, -1.522], [-3.977, -1.274, 1.634], [10.429, -10.258, -2.224], [-11.765, 9.681, 3.729], [-6.007, 7.49, -7.839], [7.253, -8.161, 8.779], [-9.874, 8.321, -10.664], [8.693, -8.451, 10.672], [-8.289, 5.671, -5.063], [0.843, -1.102, 3.223], [3.136, 1.459, -2.303], [-2.087, -2.471, -2.337], [-0.29, 0.935, -0.455], [-0.18, -2.117, -1.702], [-0.917, -0.989, 0.766], [-1.332, 0.307, -1.357], [0.515, 0.263, -0.621], [2.235, 1.46, -1.122], [-0.268, 0.088, -0.362], [-1.283, 1.34, -0.749], [2.112, -1.142, 1.502], [3.802, -2.85, 5.028], [-4.006, 2.06, -4.092], [7.329, -2.792, 6.045], [-0.153, 0.672, -1.648]],
 "work": [[-0.009], [0.393], [0.159], [1.34], [0.006], [0.567], [1.155], [1.097], [1.217], [0.401], [0.059], [0.304], [0.176], [0.039], [0.169], [0.024], [0.132], [0.069], [0.141], [-0.002], [-0.026], [0.129], [0.225], [-0.051], [0.267], [-0.038]]}

Sum of the work: 7.943 eV. Energy above the relaxed shape: 8.038 eV

# CP(C)(=O)c1ccccc1

{"atoms": ["C", "P", "C", "O", "C", "C", "C", "C", "C", "C", "H", "H", "H", "H", "H", "H", "H", "H", "H", "H", "H"],
 "positions": [[-0.587, -0.131, 2.631], [-1.319, -0.614, 0.866], [-2.388, 0.849, 0.465], [-1.788, -1.886, 0.664], [0.093, -0.429, -0.344], [0.801, 1.12, -0.359], [1.931, 1.059, -1.14], [2.159, -0.016, -2.055], [1.417, -1.016, -2.048], [0.512, -1.413, -1.116], [-1.329, -0.247, 3.189], [-0.204, 0.794, 2.493], [0.2, -0.886, 2.826], [-3.195, 0.612, 1.317], [-1.853, 1.774, 0.567], [-2.841, 0.547, -0.412], [0.544, 1.79, 0.257], [2.388, 2.006, -1.28], [3.002, 0.295, -2.784], [1.906, -1.996, -2.669], [0.09, -2.204, -0.957]],
 "displacements": [[-0.054, 0.017, 0.125], [-0.12, -0.051, -0.019], [0.017, 0.121, -0.068], [-0.051, 0.047, -0.124], [-0.065, -0.161, -0.076], [-0.026, 0.164, -0.002], [0.066, -0.063, 0.126], [-0.081, -0.082, 0.037], [-0.159, 0.137, -0.039], [-0.025, -0.092, -0.017], [-0.005, 0.006, -0.06], [-0.064, -0.073, -0.042], [-0.066, -0.036, 0.087], [0.03, -0.034, 0.072], [0.109, 0.053, -0.032], [-0.049, -0.026, 0.061], [0.001, 0.006, -0.023], [0.007, -0.063, 0.05], [-0.045, 0.101, 0.013], [0.039, -0.024, -0.019], [0.083, 0.056, 0.062]],
 "forces": [[4.497, -3.475, -6.978], [5.836, 8.653, 0.766], [-0.665, -2.86, 4.396], [-3.965, -7.852, -0.459], [-0.733, 6.873, 3.837], [1.537, -11.035, -5.161], [-2.306, 1.246, 0.155], [5.542, 8.466, -0.675], [0.981, -11.048, -3.888], [2.546, 8.604, -0.39], [-6.104, -0.515, 5.235], [1.075, 2.9, 0.075], [-0.426, 0.545, -0.021], [1.396, 1.305, -1.668], [-0.231, 0.378, -0.174], [-0.838, 0.231, -2.146], [-2.011, 5.035, 4.386], [1.197, 0.478, -0.071], [-1.509, -1.469, 1.03], [-1.703, 2.692, 0.949], [-4.113, -9.152, 0.801]],
 "work": [[0.587], [0.578], [0.328], [0.055], [0.675], [0.92], [0.106], [0.584], [0.759], [0.424], [0.143], [0.142], [-0.003], [0.061], [0.0], [0.048], [0.036], [0.013], [0.034], [0.075], [0.402]]}

Sum of the work: 5.966 eV. Energy above the relaxed shape: 6.076 eV

# CC/C=N/OC(=O)CCCl

{"atoms": ["C", "C", "C", "N", "O", "C", "O", "C", "C", "Cl", "H", "H", "H", "H", "H", "H", "H", "H", "H", "H"],
 "positions": [[2.501, -2.383, 1.186], [1.886, -2.011, -0.038], [0.382, -1.726, 0.029], [0.007, -0.487, -0.284], [-1.434, -0.558, 0.055], [-2.025, 0.634, -0.047], [-3.183, 0.822, 0.039], [-1.183, 1.764, -0.631], [-1.984, 3.128, -0.726], [-0.928, 4.392, -1.278], [2.473, -1.656, 1.995], [2.033, -3.274, 1.851], [3.657, -2.562, 1.083], [1.985, -2.875, -0.586], [2.3, -1.126, -0.538], [-0.261, -2.503, 0.618], [-0.746, 1.554, -1.626], [-0.255, 1.981, 0.208], [-2.416, 3.301, 0.144], [-2.686, 2.867, -1.649]],
 "displacements": [[-0.048, -0.094, -0.098], [0.018, -0.042, 0.008], [-0.035, -0.033, -0.113], [0.054, 0.057, -0.136], [0.006, -0.034, -0.076], [0.002, -0.051, 0.058], [0.02, 0.043, -0.064], [-0.026, -0.045, -0.03], [0.008, 0.069, 0.051], [0.028, -0.001, 0.081], [-0.017, -0.218, 0.035], [-0.042, -0.133, 0.08], [0.06, -0.032, -0.046], [0.012, -0.057, 0.138], [-0.03, -0.02, -0.017], [-0.024, -0.04, 0.072], [-0.06, 0.037, -0.088], [0.087, 0.005, 0.105], [0.02, -0.079, -0.014], [0.092, -0.051, -0.139]],
 "forces": [[2.805, -1.864, 5.78], [-2.831, 2.02, -1.788], [0.602, 1.382, 1.391], [-0.824, -4.308, 1.314], [0.279, 0.107, 0.262], [1.987, 1.958, -2.957], [-2.466, -0.795, 1.327], [2.804, 2.168, 2.837], [0.973, -4.447, -6.25], [0.432, 0.634, 0.093], [-0.071, 0.771, -0.233], [0.928, 1.378, -2.283], [-2.254, -0.077, -0.038], [0.237, -1.627, -2.313], [0.369, -0.49, 0.145], [0.748, 1.653, -1.486], [-0.042, -0.186, 0.84], [-2.202, -0.671, -2.586], [-2.238, 1.272, 3.552], [0.763, 1.123, 2.394]],
 "work": [[0.263], [0.075], [0.112], [0.234], [0.011], [0.134], [0.084], [0.128], [0.309], [-0.009], [0.088], [0.202], [0.066], [0.112], [0.002], [0.096], [0.039], [0.233], [0.097], [0.16]]}

Sum of the work: 2.435 eV. Energy above the relaxed shape: 2.514 eV